Bonds broken and formed (calculated, isolated molecules, 298.15 K, bond dissociation enthalpies in kcal/mol, from a machine-learned potential, ±0.6 kcal/mol)

NC(=O)COC(=O)Cc1ccccc1 + F → Fc1ccccc1 + CC(=O)OCC(N)=O
Broken: C-C in NC(=O)COC(=O)Cc1ccccc1 100.1, F-H in F 136.3
Formed: C-F in Fc1ccccc1 126.6, C-H in CC(=O)OCC(N)=O 98.7
ΔH = 236.4 - 225.3 = 11.1 kcal/mol

CC(=O)CC(CC=O)P(C)C + O → CC(=O)CC(CC(=O)O)P(C)C + [H][H]
Broken: C-H in CC(=O)CC(CC=O)P(C)C 89.7, O-H in O 118.6
Formed: C-O in CC(=O)CC(CC(=O)O)P(C)C 109.3, H-H in [H][H] 104.1
ΔH = 208.3 - 213.4 = -5.1 kcal/mol